# Vibrations (computed, isolated molecules, harmonic)

## CC[C@@H](N)C(=O)OCC(N)=O, C6H12N2O3

Harmonic vibrations (cm^-1): 35, 47, 76, 83, 94, 171, 225, 275, 310, 318, 341, 355, 395, 431, 462, 521, 536, 580, 666, 715, 765, 783, 866, 874, 904, 950, 1012, 1050, 1067, 1080, 1106, 1108, 1165, 1214, 1250, 1295, 1313, 1341, 1369, 1378, 1406, 1422, 1438, 1472, 1489, 1508, 1517, 1640, 1653, 1771, 1817, 2979, 3036, 3061, 3096, 3108, 3120, 3122, 3171, 3512, 3538, 3596, 3703
Zero-point energy: 121.1 kcal/mol
Entropy at 298.15 K (vibrations below 60 cm^-1 counted as 60): 458.4 J/(mol K)
Rotational constants (GHz): 2.469, 0.563, 0.527

## Fc1nc(OCC[C@@H]2CS[C@@H]3NCSC[C@@H]23)no1, C10H14FN3O2S2

Harmonic vibrations (cm^-1): 16, 24, 42, 82, 108, 114, 118, 144, 156, 238, 262, 273, 304, 325, 349, 382, 398, 415, 436, 447, 488, 498, 557, 571, 680, 712, 717, 753, 762, 773, 776, 779, 817, 858, 875, 879, 929, 936, 960, 978, 1028, 1050, 1054, 1076, 1088, 1101, 1113, 1126, 1145, 1155, 1161, 1170, 1218, 1232, 1258, 1266, 1288, 1300, 1312, 1317, 1347, 1361, 1373, 1376, 1388, 1404, 1419, 1470, 1473, 1477, 1483, 1486, 1496, 1517, 1618, 1694, 2998, 3008, 3020, 3033, 3035, 3048, 3060, 3068, 3084, 3101, 3104, 3132, 3138, 3507
Zero-point energy: 157.4 kcal/mol
Entropy at 298.15 K (vibrations below 60 cm^-1 counted as 60): 543.2 J/(mol K)
Rotational constants (GHz): 1.009, 0.121, 0.110

## Fc1nc(OCC[C@@H]2CS[C@@H]3NCSC[C@H]23)no1, C10H14FN3O2S2

Harmonic vibrations (cm^-1): 16, 26, 49, 70, 104, 113, 152, 159, 218, 246, 258, 277, 299, 333, 363, 393, 409, 429, 453, 489, 527, 558, 570, 581, 656, 691, 711, 713, 758, 763, 774, 778, 785, 841, 862, 885, 918, 928, 942, 960, 998, 1022, 1028, 1050, 1058, 1085, 1108, 1121, 1156, 1163, 1171, 1196, 1225, 1252, 1256, 1275, 1283, 1290, 1310, 1318, 1344, 1370, 1373, 1387, 1398, 1409, 1416, 1464, 1472, 1480, 1491, 1494, 1503, 1508, 1621, 1694, 3005, 3032, 3043, 3048, 3055, 3058, 3076, 3084, 3093, 3106, 3115, 3122, 3140, 3545
Zero-point energy: 157.8 kcal/mol
Entropy at 298.15 K (vibrations below 60 cm^-1 counted as 60): 536.9 J/(mol K)
Rotational constants (GHz): 0.809, 0.143, 0.136

## Fc1nc(OCC[C@@H]2CS[C@H]3NCSC[C@@H]23)no1, C10H14FN3O2S2

Harmonic vibrations (cm^-1): 18, 29, 42, 87, 106, 116, 136, 176, 206, 244, 261, 266, 279, 342, 367, 389, 399, 406, 424, 481, 536, 558, 596, 630, 664, 711, 717, 718, 744, 752, 770, 773, 788, 822, 868, 901, 925, 927, 944, 959, 1002, 1025, 1043, 1050, 1063, 1083, 1094, 1125, 1138, 1162, 1167, 1185, 1219, 1234, 1253, 1266, 1284, 1294, 1307, 1316, 1334, 1353, 1374, 1381, 1400, 1414, 1422, 1462, 1471, 1481, 1486, 1504, 1505, 1517, 1620, 1694, 3020, 3041, 3049, 3049, 3066, 3068, 3075, 3088, 3095, 3105, 3106, 3115, 3138, 3538
Zero-point energy: 157.8 kcal/mol
Entropy at 298.15 K (vibrations below 60 cm^-1 counted as 60): 535.5 J/(mol K)
Rotational constants (GHz): 0.552, 0.193, 0.164

## C=C[C@@]1(CCO)OCSC[C@H]1Cl, C8H13ClO2S

Harmonic vibrations (cm^-1): 64, 89, 105, 113, 156, 185, 209, 227, 274, 286, 296, 316, 332, 361, 398, 407, 477, 526, 620, 688, 727, 741, 760, 775, 828, 884, 937, 961, 972, 1026, 1040, 1048, 1080, 1087, 1094, 1110, 1144, 1181, 1205, 1235, 1268, 1291, 1292, 1323, 1334, 1345, 1358, 1386, 1404, 1437, 1463, 1474, 1477, 1482, 1528, 1690, 3039, 3042, 3045, 3082, 3102, 3114, 3122, 3139, 3140, 3144, 3162, 3254, 3843
Zero-point energy: 128.3 kcal/mol
Entropy at 298.15 K (vibrations below 60 cm^-1 counted as 60): 467.7 J/(mol K)
Rotational constants (GHz): 0.841, 0.569, 0.488

## CS[C@@]1(/N=N/C2CNNC2)CCNC[C@H]1OC(F)(F)F, C10H18F3N5OS

Harmonic vibrations (cm^-1): 18, 30, 46, 55, 60, 79, 82, 90, 123, 135, 180, 184, 192, 229, 254, 272, 274, 303, 334, 372, 390, 419, 461, 464, 490, 493, 530, 534, 569, 628, 659, 671, 701, 730, 740, 770, 801, 850, 853, 884, 894, 905, 918, 922, 953, 975, 978, 986, 999, 1008, 1018, 1047, 1078, 1092, 1101, 1118, 1122, 1140, 1153, 1174, 1178, 1189, 1215, 1242, 1258, 1267, 1292, 1298, 1304, 1307, 1324, 1332, 1346, 1352, 1359, 1372, 1375, 1405, 1434, 1440, 1473, 1479, 1488, 1489, 1497, 1504, 1509, 1518, 1533, 1600, 2974, 2996, 3046, 3050, 3056, 3059, 3074, 3094, 3099, 3114, 3115, 3116, 3125, 3145, 3175, 3506, 3525, 3551
Zero-point energy: 192.6 kcal/mol
Entropy at 298.15 K (vibrations below 60 cm^-1 counted as 60): 610.0 J/(mol K)
Rotational constants (GHz): 0.392, 0.253, 0.210